# Calculated reaction thermochemistry (isolated molecules, 298.15 K, from a machine-learned potential, ±3 kJ/mol)

reaction: reaction enthalpy (kJ/mol) | Gibbs energy of reaction (kJ/mol)
ethane (CC) + CC1COC(=O)C1N -> CCC1COC(=O)C1N + methane (C): -10.8 | -7.5
CCC1C(Cl)OC(=O)C1N + hydrogen chloride (Cl) -> CCC1COC(=O)C1N + chlorine (ClCl): 124.0 | 119.0
CCC1COC(=O)C1(N)Cl + hydrogen chloride (Cl) -> CCC1COC(=O)C1N + chlorine (ClCl): 138.4 | 132.5